A relaxed molecule: calculated positions (Å); atoms in the order of the SMILES, hydrogens last

atom x y z
C1 2.043 -2.333 -3.572
C2 1.750 -1.150 -3.015
C3 0.959 -0.955 -1.799
C4 0.708 0.315 -1.409
C5 -0.129 0.799 -0.309
C6 -1.306 0.156 0.104
C7 -2.077 0.665 1.132
C8 -1.694 1.838 1.786
O9 -2.513 2.253 2.788
C10 -2.135 3.427 3.477
C11 -0.541 2.505 1.383
C12 0.217 1.985 0.337
C13 0.491 -2.169 -1.074
C14 1.520 -3.072 -0.438
C15 0.597 -2.261 0.422
H16 1.721 -3.264 -3.129
H17 2.613 -2.384 -4.487
H18 2.093 -0.243 -3.501
H19 1.190 1.100 -1.986
H20 -1.626 -0.744 -0.402
H21 -2.987 0.174 1.443
H22 -1.161 3.308 3.955
H23 -2.894 3.585 4.236
H24 -2.107 4.288 2.805
H25 -0.227 3.421 1.860
H26 1.109 2.515 0.025
H27 -0.349 -2.683 -1.526
H28 1.365 -4.139 -0.499
H29 2.550 -2.754 -0.501
H30 -0.192 -2.773 0.953
H31 1.012 -1.410 0.938

SMILES: C=C/C(=C/c1ccc(OC)cc1)C1CC1